**Deprotonation enthalpies, computed (isolated molecules, 298.15 K, ±3 kJ/mol)**

C#CC1C(NC(C)=O)N1P(C)C:

ion formed: atom; deprotonation enthalpy (kJ/mol)
C#CC1C([N-]C(C)=O)N1P(C)C: N; 1459.7
[C-]#CC1C(NC(C)=O)N1P(C)C: C; 1534.6
C#CC1C(NC([CH2-])=O)N1P(C)C: C; 1550.3

C#CC1C(P(C)C)C1S(=O)(=O)NC(=O)c1nncs1:

C#CC1C(P(C)C)C1S(=O)(=O)[N-]C(=O)c1nncs1: N; 1334.2
C#CC1[C-](S(=O)(=O)NC(=O)c2nncs2)C1P(C)C: C; 1497.9
[C-]#CC1C(P(C)C)C1S(=O)(=O)NC(=O)c1nncs1: C; 1501.2